A relaxed molecule: calculated positions (Å); atoms in the order of the SMILES, hydrogens last

## O[C@@H](Cl)[C@H]1CO1

Bonds of each atom but hydrogen, with their lengths:
O1: C2 1.380, H7 0.964
C2: O1 1.380, Cl3 1.804, C4 1.507, H8 1.086
Cl3: C2 1.804
C4: C2 1.507, C5 1.457, O6 1.424, H9 1.085
C5: C4 1.457, O6 1.435, H10 1.080, H11 1.081
O6: C4 1.424, C5 1.435

Angles: O1–C2–Cl3 111°, O1–C2–C4 110°, Cl3–C2–C4 112°, C2–C4–C5 126°, C2–C4–O6 114°, C5–C4–O6 60°, C4–C5–O6 59°, C4–O6–C5 61°

C2 [C@@H]: H8, Cl3, C4 clockwise seen from O1

atom x y z
O1 1.525 1.395 -0.220
C2 0.592 0.769 0.582
Cl3 -0.860 1.815 0.811
C4 0.228 -0.574 0.003
C5 -1.127 -1.059 -0.223
O6 -0.347 -0.517 -1.299
H7 1.185 1.375 -1.122
H8 1.028 0.664 1.571
H9 1.033 -1.295 0.099
H10 -1.964 -0.447 0.080
H11 -1.292 -2.126 -0.283